# Calculated reaction enthalpies from bond strengths (isolated molecules, 298.15 K, bond dissociation enthalpies in kJ/mol, machine-learned potential, ±2 kJ/mol)

N#CCCC(=O)N=[N+]=[N-] + [H][H] → C#N + CCC(=O)N=[N+]=[N-]
Broken: C-C in N#CCCC(=O)N=[N+]=[N-] 502, H-H in [H][H] 435
Formed: C-H in C#N 528, C-H in CCC(=O)N=[N+]=[N-] 426
ΔH = 937 - 954 = -17 kJ/mol

[N-]=[N+]=NC(=O)CC(=O)O + O → O=C(O)O + CC(=O)N=[N+]=[N-]
Broken: C-C in [N-]=[N+]=NC(=O)CC(=O)O 355, O-H in O 496
Formed: C-O in O=C(O)O 465, C-H in CC(=O)N=[N+]=[N-] 408
ΔH = 851 - 873 = -22 kJ/mol

[N-]=[N+]=NC(=O)CC1CC1 + CCl → CCC(=O)N=[N+]=[N-] + ClC1CC1
Broken: C-C in [N-]=[N+]=NC(=O)CC1CC1 393, C-Cl in CCl 350
Formed: C-C in CCC(=O)N=[N+]=[N-] 359, C-Cl in ClC1CC1 384
ΔH = 743 - 743 = 0 kJ/mol